Relaxed molecules, computed positions (bohr). Atoms in the order of the SMILES, hydrogens last

**N=C(CB(O)O)OCOC(F)(F)F**

| atom | x (bohr) | y (bohr) | z (bohr) |
| --- | --- | --- | --- |
| N1 | 0.898 | 3.955 | 1.382 |
| C2 | -0.339 | 1.913 | 1.220 |
| C3 | -2.585 | 1.019 | 2.673 |
| B4 | -2.199 | -1.584 | 4.120 |
| O5 | -3.463 | -1.892 | 6.334 |
| O6 | -0.739 | -3.495 | 3.230 |
| O7 | 0.400 | 0.139 | -0.497 |
| C8 | 2.512 | 0.830 | -1.987 |
| O9 | 3.043 | -1.257 | -3.545 |
| C10 | 1.924 | -1.237 | -5.831 |
| F11 | 2.770 | 0.653 | -7.274 |
| F12 | 2.451 | -3.391 | -6.963 |
| F13 | -0.576 | -0.982 | -5.689 |
| H14 | 0.132 | 5.089 | 2.724 |
| H15 | -3.193 | 2.481 | 3.982 |
| H16 | -4.127 | 0.719 | 1.327 |
| H17 | -3.189 | -3.540 | 7.037 |
| H18 | 0.036 | -3.074 | 1.641 |
| H19 | 4.156 | 1.135 | -0.803 |
| H20 | 2.091 | 2.519 | -3.079 |

Double bond: N1=C2

**C=C(C)[C@@H]1COC(=O)[C@H]1C(F)F**

| atom | x (bohr) | y (bohr) | z (bohr) |
| --- | --- | --- | --- |
| C1 | -2.939 | 1.343 | -3.793 |
| C2 | -0.817 | 0.888 | -2.509 |
| C3 | 1.670 | 0.450 | -3.804 |
| C4 | -0.850 | 0.795 | 0.336 |
| C5 | 1.058 | 2.630 | 1.540 |
| O6 | 3.305 | 1.193 | 2.067 |
| C7 | 2.809 | -1.301 | 2.088 |
| O8 | 4.347 | -2.871 | 2.619 |
| C9 | 0.066 | -1.757 | 1.356 |
| C10 | -1.372 | -2.652 | 3.651 |
| F11 | -1.405 | -0.802 | 5.442 |
| F12 | -3.811 | -3.122 | 3.023 |
| H13 | -4.715 | 1.651 | -2.833 |
| H14 | -2.944 | 1.410 | -5.835 |
| H15 | 3.078 | 1.835 | -3.213 |
| H16 | 1.458 | 0.571 | -5.843 |
| H17 | 2.443 | -1.408 | -3.351 |
| H18 | -2.750 | 1.213 | 1.002 |
| H19 | 0.356 | 3.389 | 3.316 |
| H20 | 1.592 | 4.166 | 0.286 |
| H21 | -0.012 | -3.267 | -0.040 |
| H22 | -0.567 | -4.346 | 4.494 |

Double bonds: C1=C2, C7=O8

**C/C(=C\Oc1ccccc1)[C@@H]1CO1**

| atom | x (bohr) | y (bohr) | z (bohr) |
| --- | --- | --- | --- |
| C1 | 4.517 | 1.181 | -2.924 |
| C2 | 3.639 | 0.942 | -0.247 |
| C3 | 1.433 | -0.067 | 0.428 |
| O4 | -0.141 | -1.136 | -1.331 |
| C5 | -2.689 | -1.008 | -0.872 |
| C6 | -3.783 | 0.838 | 0.645 |
| C7 | -6.395 | 0.849 | 0.961 |
| C8 | -7.898 | -0.938 | -0.231 |
| C9 | -6.776 | -2.761 | -1.763 |
| C10 | -4.177 | -2.804 | -2.086 |
| C11 | 5.387 | 1.870 | 1.736 |
| C12 | 6.791 | 0.142 | 3.392 |
| O13 | 4.660 | 1.533 | 4.305 |
| H14 | 6.156 | -0.023 | -3.269 |
| H15 | 5.089 | 3.121 | -3.328 |
| H16 | 3.031 | 0.645 | -4.234 |
| H17 | 0.838 | -0.193 | 2.379 |
| H18 | -2.625 | 2.263 | 1.537 |
| H19 | -7.249 | 2.284 | 2.138 |
| H20 | -9.924 | -0.914 | 0.021 |
| H21 | -7.930 | -4.158 | -2.705 |
| H22 | -3.268 | -4.207 | -3.260 |
| H23 | 6.249 | 3.694 | 1.352 |
| H24 | 6.471 | -1.868 | 3.185 |
| H25 | 8.590 | 0.718 | 4.175 |

Double bond: C2=C3
Aromatic bonds: C5:C6, C5:C10, C6:C7, C7:C8, C8:C9, C9:C10

**C[C@@H](C[SiH3])OC(=O)Cc1cccs1**

| atom | x (bohr) | y (bohr) | z (bohr) |
| --- | --- | --- | --- |
| C1 | 0.580 | -4.750 | 4.122 |
| C2 | 1.381 | -2.282 | 2.920 |
| C3 | 3.728 | -2.503 | 1.285 |
| Si4 | 4.495 | 0.465 | -0.515 |
| O5 | -0.604 | -1.400 | 1.249 |
| C6 | -2.494 | -0.098 | 2.321 |
| O7 | -2.679 | 0.303 | 4.553 |
| C8 | -4.361 | 0.800 | 0.348 |
| C9 | -3.147 | 2.301 | -1.719 |
| C10 | -2.885 | 1.659 | -4.207 |
| C11 | -1.572 | 3.515 | -5.639 |
| C12 | -0.850 | 5.531 | -4.203 |
| S13 | -1.771 | 5.186 | -1.119 |
| H14 | -1.123 | -4.492 | 5.245 |
| H15 | 0.232 | -6.164 | 2.665 |
| H16 | 2.077 | -5.439 | 5.355 |
| H17 | 1.640 | -0.846 | 4.373 |
| H18 | 5.329 | -2.983 | 2.499 |
| H19 | 3.500 | -4.067 | -0.045 |
| H20 | 7.108 | 0.284 | -1.484 |
| H21 | 4.329 | 2.653 | 1.213 |
| H22 | 2.766 | 0.848 | -2.664 |
| H23 | -5.242 | -0.863 | -0.493 |
| H24 | -5.809 | 1.876 | 1.332 |
| H25 | -3.604 | -0.091 | -4.973 |
| H26 | -1.183 | 3.359 | -7.634 |
| H27 | 0.158 | 7.198 | -4.786 |

Double bond: C6=O7
Aromatic bonds: C9:C10, C9:S13, C10:C11, C11:C12, C12:S13